**Computed proton affinities (isolated molecules, 298.15 K, from a machine-learned potential, ±2 kJ/mol)**

**CN(C)c1ccnnn1**

ion formed,atom,proton affinity (kJ/mol)
CN(C)c1cc[nH+]nn1,N,957.9
CN(C)c1ccn[nH+]n1,N,944.8
CN(C)c1ccnn[nH+]1,N,930.0
C[NH+](C)c1ccnnn1,N,857.7

**OCCC1CCC=CC1CO**

ion formed,atom,proton affinity (kJ/mol)
OCCC1CCC=CC1C[OH2+],O,891.0
OCC1C=CCCC1CC[OH2+],O,890.4

**c1ncc2c(n1)CCO2**

ion formed,atom,proton affinity (kJ/mol)
c1nc2c(c[nH+]1)OCC2,N,916.7
c1ncc2c([nH+]1)CCO2,N,901.5
c1ncc2c(n1)CC[OH+]2,O,737.4

**OCCN1CCCO1**

ion formed,atom,proton affinity (kJ/mol)
OCC[NH+]1CCCO1,N,947.6
OCCN1CCC[OH+]1,O,872.1

**2-carboxymethylthiophene, O=C(O)Cc1cccs1**

ion formed,atom,proton affinity (kJ/mol)
OC(=[OH+])Cc1cccs1,O,825.6

**CC(=O)c1cccc(C#N)c1CN**

ion formed,atom,proton affinity (kJ/mol)
CC(=O)c1cccc(C#N)c1C[NH3+],N,952.2

**C=CC(CF)OC#N**

ion formed,atom,proton affinity (kJ/mol)
C=CC(CF)OC#[NH+],N,834.3

**COC1CCCC(Br)C1**

ion formed,atom,proton affinity (kJ/mol)
C[OH+]C1CCCC(Br)C1,O,855.7

**CON1CCC(S(C)(=O)=O)C1**

ion formed,atom,proton affinity (kJ/mol)
CO[NH+]1CCC(S(C)(=O)=O)C1,N,927.5
C[OH+]N1CCC(S(C)(=O)=O)C1,O,876.7

**CC(Cn1ccc(S(N)(=O)=O)n1)c1ccc(CO)cc1**

ion formed,atom,proton affinity (kJ/mol)
CC(Cn1ccc(S(N)(=O)=O)[nH+]1)c1ccc(CO)cc1,N,944.6
CC(Cn1ccc(S(N)(=O)=O)n1)c1ccc(C[OH2+])cc1,O,916.8
CC(Cn1ccc(S(N)(=O)=[OH+])n1)c1ccc(CO)cc1,O,881.3